# Enthalpies of homolysis of N#CCC=CC(=O)O (computed, isolated molecules, 298.15 K, from a machine-learned potential, ±0.5 kcal/mol)

bond	radicals formed	enthalpy of homolysis (kcal/mol)
C-H	N#C[CH]C=CC(=O)O + [H] (hydrogen atom)	81.7
C-C	[CH2]C#N + [CH]=CC(=O)O	94.9
C-C	[C]#N + [CH2]C=CC(=O)O	102.8
C-C	[CH]=CCC#N + O=[C]O	105.5
C-O	N#CCC=C[C]=O + [OH] (hydroxyl radical)	109.4
O-H	N#CCC=CC([O])=O + [H] (hydrogen atom)	110.5
C-H	N#CC[C]=CC(=O)O + [H] (hydrogen atom)	111.5
C-H	N#CCC=[C]C(=O)O + [H] (hydrogen atom)	114.4